Bonds broken and formed, calculated (isolated molecules, 298.15 K, bond dissociation enthalpies in kJ/mol, from a machine-learned potential, ±2 kJ/mol):

O=Cc1cc(C(=O)O)no1 + chloromethane, CCl -> acetaldehyde, CC=O + O=C(O)c1cc(Cl)on1: ΔH 6.8 kJ/mol
  broken: C-C in O=Cc1cc(C(=O)O)no1 427.4, C-Cl in chloromethane, CCl 349.7
  formed: C-C in acetaldehyde, CC=O 353.0, C-Cl in O=C(O)c1cc(Cl)on1 417.3